## Calculated conformers of C=C/C=C(/O)COC(C)=O (isolated molecules, atoms numbered as in the SMILES, hydrogens last, ±0.4 kJ/mol)

conformer	shape	ΔE (kJ/mol)
1	C1-C2-C3-C4 -180°; C3-C4-O5-H15 172°; C3-C4-C6-O7 -105°; C4-C6-O7-C8 -81°; C6-O7-C8-C9 -176°; hydrogen bond O5-H···O10 1.87 Å	0.00
2	C1-C2-C3-C4 40°; C3-C4-O5-H15 164°; C3-C4-C6-O7 -99°; C4-C6-O7-C8 -77°; C6-O7-C8-C9 -176°; hydrogen bond O5-H···O10 1.89 Å	8.18
3	C1-C2-C3-C4 180°; C3-C4-O5-H15 -159°; C3-C4-C6-O7 138°; C4-C6-O7-C8 178°; C6-O7-C8-C9 180°	11.91
4	C1-C2-C3-C4 -49°; C3-C4-O5-H15 180°; C3-C4-C6-O7 -113°; C4-C6-O7-C8 -84°; C6-O7-C8-C9 -173°; hydrogen bond O5-H···O10 1.86 Å	13.58
5	C1-C2-C3-C4 179°; C3-C4-O5-H15 -4°; C3-C4-C6-O7 108°; C4-C6-O7-C8 179°; C6-O7-C8-C9 -179°	13.94